Isomers (calculated, isolated molecules, 298.15 K):

**C7H8O4S (±2 kJ/mol)**

isomer: relative enthalpy (kJ/mol)
Cc1cccc(OS(=O)(=O)O)c1: 0
Cc1ccc(OS(=O)(=O)O)cc1: 1
C#C[C@@H]1C[C@@H](S(C)(=O)=O)OC1=O: 183
C#C/C(O)=C/C(=O)CS(C)(=O)=O: 221
C#CCC(=O)CC(=O)S(C)(=O)=O: 248

**C10H13N3O3 (±1.1 kJ/mol)**

COC(=O)CN(/C=N/O)c1cccc(N)c1: 0
COC(=O)CN(/C=N\O)c1cccc(N)c1: 9

**C9H20N2O2 (±1 kJ/mol)**

C[C@@H]1CC[C@@H](CCO)[C@H](N)[C@H]1NO: 0
C[C@@H]1CC[C@@H](CCO)[C@@H](N)[C@H]1NO: 3
C[C@@H]1CC[C@@H](CCO)[C@H](N)[C@@H]1NO: 10
C[C@@H]1CC[C@@H](CCO)[C@@H](N)[C@@H]1NO: 21

**C11H11NOS (±3 kJ/mol)**

OCc1nc(Cc2ccccc2)cs1: 0
N#Cc1ccc(CO)c2c1SCCC2: 9
COc1nc(Cc2ccccc2)cs1: 21
CSc1cc(Cc2ccccc2)on1: 122
CSc1cc(Cc2ccccc2)no1: 130
C#C[C@@H]1SCC[C@H]1Oc1cccnc1: 213

**C7H11FO2 (±0.8 kJ/mol)**

O=C[C@@H](/C=C/CF)CCO: 0
O=C[C@@H](/C=C\CF)CCO: 4

**C16H14N2O3S (±4 kJ/mol)**

NS(=O)(=O)c1cc2cc[nH]c2cc1CC(=O)c1ccccc1: 0
O=S(=O)(c1ccccc1)c1ncc([C@@H](O)c2ccccc2)[nH]1: 88